## Reaction enthalpies from bond strengths (computed, isolated molecules, 298.15 K, bond dissociation enthalpies in kJ/mol, ±2 kJ/mol)

O=C(OC[N+](=O)[O-])C(O)Br + CCl -> C + O=C(OC(Cl)[N+](=O)[O-])C(O)Br
Broken: H-C in O=C(OC[N+](=O)[O-])C(O)Br 423, C-Cl in CCl 350
Formed: H-C in C 438, C-Cl in O=C(OC(Cl)[N+](=O)[O-])C(O)Br 324
ΔH = 773 - 762 = 11 kJ/mol